## Enthalpies of homolysis (calculated, isolated molecules, 298.15 K, some bonds left out, from a machine-learned potential, ±0.6 kcal/mol)

### CC1CSCCC1C(N)Nc1nc(C(=O)O)no1

bond: radicals formed, enthalpy of homolysis (kcal/mol)
- C-N: CC1CSCCC1[CH]N + [NH]c1nc(C(=O)O)no1, 80.4
- C-C: CC1[CH]CCSC1 + N[CH]Nc1nc(C(=O)O)no1, 82.4
- C-N: CC1CSCCC1[CH]Nc1nc(C(=O)O)no1 + [NH2] (amino radical), 84.5
- C-C: [CH3] (methyl radical) + NC(Nc1nc(C(=O)O)no1)C1[CH]CSCC1, 87.6
- C-H: CC1CS[CH]CC1C(N)Nc1nc(C(=O)O)no1 + [H] (hydrogen atom), 93.0
- C-H: CC1CSCCC1[C](N)Nc1nc(C(=O)O)no1 + [H] (hydrogen atom), 93.3
- C-H: C[C]1CSCCC1C(N)Nc1nc(C(=O)O)no1 + [H] (hydrogen atom), 93.4
- C-H: CC1[CH]SCCC1C(N)Nc1nc(C(=O)O)no1 + [H] (hydrogen atom), 94.8
- C-H: CC1CSC[CH]C1C(N)Nc1nc(C(=O)O)no1 + [H] (hydrogen atom), 95.9
- N-H: CC1CSCCC1C(N)[N]c1nc(C(=O)O)no1 + [H] (hydrogen atom), 96.3
- C-H: CC1CSCC[C]1C(N)Nc1nc(C(=O)O)no1 + [H] (hydrogen atom), 97.9
- C-H: [CH2]C1CSCCC1C(N)Nc1nc(C(=O)O)no1 + [H] (hydrogen atom), 101.8
- N-H: CC1CSCCC1C([NH])Nc1nc(C(=O)O)no1 + [H] (hydrogen atom), 103.0
- C-C: CC1CSCCC1C(N)Nc1n[c]no1 + O=[C]O, 105.3
- C-O: CC1CSCCC1C(N)Nc1nc([C]=O)no1 + [OH] (hydroxyl radical), 109.0
- O-H: CC1CSCCC1C(N)Nc1nc(C([O])=O)no1 + [H] (hydrogen atom), 110.5
- C-N: CC1CSCCC1C([NH])N + O=C(O)c1n[c]on1, 118.9

### CC1CSCCCC1C(=O)O

- C-C: [CH3] (methyl radical) + O=C(O)C1[CH]CSCCC1, 86.8
- C-H: CC1CSCCC[C]1C(=O)O + [H] (hydrogen atom), 87.9
- C-C: CC1[CH]CCCSC1 + O=[C]O, 89.1
- C-H: CC1[CH]SCCCC1C(=O)O + [H] (hydrogen atom), 92.4
- C-H: CC1CS[CH]CCC1C(=O)O + [H] (hydrogen atom), 92.8
- C-H: C[C]1CSCCCC1C(=O)O + [H] (hydrogen atom), 94.4
- C-H: CC1CSC[CH]CC1C(=O)O + [H] (hydrogen atom), 97.3
- C-H: CC1CSCC[CH]C1C(=O)O + [H] (hydrogen atom), 97.9
- C-H: [CH2]C1CSCCCC1C(=O)O + [H] (hydrogen atom), 102.0
- C-O: CC1CSCCCC1[C]=O + [OH] (hydroxyl radical), 109.0
- O-H: CC1CSCCCC1C([O])=O + [H] (hydrogen atom), 109.0

### CC1CSOC1N

- C-C: [CH3] (methyl radical) + NC1[CH]CSO1, 89.1
- C-N: CC1[CH]OSC1 + [NH2] (amino radical), 90.0
- C-H: CC1[CH]SOC1N + [H] (hydrogen atom), 90.5
- C-H: C[C]1CSOC1N + [H] (hydrogen atom), 96.8
- C-H: [CH2]C1CSOC1N + [H] (hydrogen atom), 102.1
- N-H: CC1CSOC1[NH] + [H] (hydrogen atom), 103.9

### CC1CSc2c1nnc1sc(C(NO)Oc3ncon3)cc21

- C-N: CC1CSc2c1nnc1sc([CH]Oc3ncon3)cc21 + [NH]O, 60.0
- C-O: CC1CSc2c1nnc1sc([CH]NO)cc21 + [O]c1ncon1, 60.4
- N-O: CC1CSc2c1nnc1sc(C([NH])Oc3ncon3)cc21 + [OH] (hydroxyl radical), 67.3
- C-C: [CH3] (methyl radical) + ONC(Oc1ncon1)c1cc2c3c(nnc2s1)[CH]CS3, 77.5
- O-H: CC1CSc2c1nnc1sc(C(N[O])Oc3ncon3)cc21 + [H] (hydrogen atom), 81.0
- C-H: C[C]1CSc2c1nnc1sc(C(NO)Oc3ncon3)cc21 + [H] (hydrogen atom), 84.2
- C-H: CC1CSc2c1nnc1sc([C](NO)Oc3ncon3)cc21 + [H] (hydrogen atom), 86.8
- N-H: CC1CSc2c1nnc1sc(C([N]O)Oc3ncon3)cc21 + [H] (hydrogen atom), 89.0
- C-H: CC1[CH]Sc2c1nnc1sc(C(NO)Oc3ncon3)cc21 + [H] (hydrogen atom), 92.2
- C-H: [CH2]C1CSc2c1nnc1sc(C(NO)Oc3ncon3)cc21 + [H] (hydrogen atom), 103.1
- C-C: CC1CSc2c1nnc1s[c]cc21 + ON[CH]Oc1ncon1, 106.3
- C-O: CC1CSc2c1nnc1sc(C([O])NO)cc21 + [c]1ncon1, 113.6
- C-H: CC1CSc2c1nnc1sc(C(NO)Oc3ncon3)[c]c21 + [H] (hydrogen atom), 117.3
- C-H: CC1CSc2c1nnc1sc(C(NO)Oc3n[c]on3)cc21 + [H] (hydrogen atom), 119.4

### CC1Cc2c(C(C)(C)C)oc(Nc3ncccc3S)c21

- C-C: C[C](C)c1oc(Nc2ncccc2S)c2c1CC2C + [CH3] (methyl radical), 70.8
- S-H: CC1Cc2c(C(C)(C)C)oc(Nc3ncccc3[S])c21 + [H] (hydrogen atom), 74.5
- N-H: CC1Cc2c(C(C)(C)C)oc([N]c3ncccc3S)c21 + [H] (hydrogen atom), 75.9
- C-N: CC1Cc2c(C(C)(C)C)oc([NH])c21 + Sc1[c]nccc1, 78.5
- C-C: [CH3] (methyl radical) + CC(C)(C)c1oc(Nc2ncccc2S)c2c1C[CH]2, 83.0
- C-S: CC1Cc2c(C(C)(C)C)oc(Nc3[c]cccn3)c21 + [SH] (sulfanyl radical), 89.5
- C-H: C[C]1Cc2c(C(C)(C)C)oc(Nc3ncccc3S)c21 + [H] (hydrogen atom), 90.6
- C-H: CC1[CH]c2c(C(C)(C)C)oc(Nc3ncccc3S)c21 + [H] (hydrogen atom), 93.1
- C-N: CC1Cc2c1[c]oc2C(C)(C)C + [NH]c1ncccc1S, 96.8
- C-H: [CH2]C1Cc2c(C(C)(C)C)oc(Nc3ncccc3S)c21 + [H] (hydrogen atom), 101.8
- C-H: [CH2]C(C)(C)c1oc(Nc2ncccc2S)c2c1CC2C + [H] (hydrogen atom), 102.6
- C-H: CC1Cc2c(C(C)(C)C)oc(Nc3n[c]ccc3S)c21 + [H] (hydrogen atom), 107.5
- C-C: CC1Cc2[c]oc(Nc3ncccc3S)c21 + C[C](C)C (tert-butyl radical), 108.9
- C-H: CC1Cc2c(C(C)(C)C)oc(Nc3ncc[c]c3S)c21 + [H] (hydrogen atom), 112.9
- C-H: CC1Cc2c(C(C)(C)C)oc(Nc3nc[c]cc3S)c21 + [H] (hydrogen atom), 114.5

### CC1Cc2c(ccc3c2CC3)C(C(C)c2ccc(C(N)=O)cn2)C1

- C-C: CC1C[CH]c2ccc3c(c2C1)CC3 + C[CH]c1ccc(C(N)=O)cn1, 61.4
- C-C: CC1Cc2c(ccc3c2CC3)C([CH]c2ccc(C(N)=O)cn2)C1 + [CH3] (methyl radical), 77.6
- C-H: C[C](c1ccc(C(N)=O)cn1)C1CC(C)Cc2c1ccc1c2CC1 + [H] (hydrogen atom), 84.7
- C-H: CC1[CH]c2c(ccc3c2CC3)C(C(C)c2ccc(C(N)=O)cn2)C1 + [H] (hydrogen atom), 85.1
- C-H: CC1C[C](C(C)c2ccc(C(N)=O)cn2)c2ccc3c(c2C1)CC3 + [H] (hydrogen atom), 85.6
- C-C: [CH3] (methyl radical) + CC(c1ccc(C(N)=O)cn1)C1C[CH]Cc2c1ccc1c2CC1, 87.1
- C-H: CC1Cc2c(ccc3c2[CH]C3)C(C(C)c2ccc(C(N)=O)cn2)C1 + [H] (hydrogen atom), 92.2
- C-H: CC1Cc2c(ccc3c2C[CH]3)C(C(C)c2ccc(C(N)=O)cn2)C1 + [H] (hydrogen atom), 92.7
- C-H: C[C]1Cc2c(ccc3c2CC3)C(C(C)c2ccc(C(N)=O)cn2)C1 + [H] (hydrogen atom), 95.1
- C-H: CC1[CH]C(C(C)c2ccc(C(N)=O)cn2)c2ccc3c(c2C1)CC3 + [H] (hydrogen atom), 98.1
- C-N: CC1Cc2c(ccc3c2CC3)C(C(C)c2ccc([C]=O)cn2)C1 + [NH2] (amino radical), 98.3
- C-C: C[CH]C1CC(C)Cc2c1ccc1c2CC1 + NC(=O)c1cc[c]nc1, 98.9
- C-C: CC1Cc2c(ccc3c2CC3)C(C(C)c2cc[c]cn2)C1 + N[C]=O, 101.3
- C-H: [CH2]C(c1ccc(C(N)=O)cn1)C1CC(C)Cc2c1ccc1c2CC1 + [H] (hydrogen atom), 101.4
- C-H: [CH2]C1Cc2c(ccc3c2CC3)C(C(C)c2ccc(C(N)=O)cn2)C1 + [H] (hydrogen atom), 101.9
- C-H: CC1Cc2c(ccc3c2CC3)C(C(C)c2ccc(C(N)=O)[c]n2)C1 + [H] (hydrogen atom), 104.0
- C-H: CC1Cc2c(ccc3c2CC3)C(C(C)c2c[c]c(C(N)=O)cn2)C1 + [H] (hydrogen atom), 110.4
- N-H: CC1Cc2c(ccc3c2CC3)C(C(C)c2ccc(C([NH])=O)cn2)C1 + [H] (hydrogen atom), 110.6
- C-H: CC1Cc2c([c]cc3c2CC3)C(C(C)c2ccc(C(N)=O)cn2)C1 + [H] (hydrogen atom), 111.0
- C-H: CC1Cc2c(c[c]c3c2CC3)C(C(C)c2ccc(C(N)=O)cn2)C1 + [H] (hydrogen atom), 112.4
- C-H: CC1Cc2c(ccc3c2CC3)C(C(C)c2[c]cc(C(N)=O)cn2)C1 + [H] (hydrogen atom), 113.3

### CC1Cc2c(n[nH]c2C(F)(F)F)CN1

- C-H: CC1Cc2c(n[nH]c2C(F)(F)F)[CH]N1 + [H] (hydrogen atom), 82.4
- C-C: [CH3] (methyl radical) + FC(F)(F)c1[nH]nc2c1C[CH]NC2, 84.6
- C-H: CC1[CH]c2c(n[nH]c2C(F)(F)F)CN1 + [H] (hydrogen atom), 89.7
- C-H: C[C]1Cc2c(n[nH]c2C(F)(F)F)CN1 + [H] (hydrogen atom), 91.9
- N-H: CC1Cc2c(n[nH]c2C(F)(F)F)C[N]1 + [H] (hydrogen atom), 96.1
- C-H: [CH2]C1Cc2c(n[nH]c2C(F)(F)F)CN1 + [H] (hydrogen atom), 102.6
- N-H: CC1CC2=C(C(F)(F)F)[N]N=C2CN1 + [H] (hydrogen atom), 106.7
- C-C: CC1Cc2[c][nH]nc2CN1 + F[C](F)F, 115.6
- C-F: CC1Cc2c(n[nH]c2[C](F)F)CN1 + [F] (fluorine atom), 119.6

### CC1Cc2c[nH]cc2C1(C=O)P(C)CO

- C-P: CC1Cc2c[nH]cc2[C]1C=O + C[P]CO, 54.4
- C-P: C[P]C1(C=O)c2c[nH]cc2CC1C + [CH2]O, 68.5
- C-C: CC1Cc2c[nH]cc2[C]1P(C)CO + [CH]=O (formyl radical), 69.4
- C-P: CC1Cc2c[nH]cc2C1(C=O)[P]CO + [CH3] (methyl radical), 75.7
- C-C: [CH3] (methyl radical) + CP(CO)C1(C=O)[CH]Cc2c[nH]cc21, 85.4
- C-O: [CH2]P(C)C1(C=O)c2c[nH]cc2CC1C + [OH] (hydroxyl radical), 88.1
- C-H: CC1[CH]c2c[nH]cc2C1(C=O)P(C)CO + [H] (hydrogen atom), 88.8
- C-H: CC1Cc2c[nH]cc2C1(C=O)P(C)[CH]O + [H] (hydrogen atom), 89.5
- C-H: CC1Cc2c[nH]cc2C1([C]=O)P(C)CO + [H] (hydrogen atom), 89.9
- C-H: C[C]1Cc2c[nH]cc2C1(C=O)P(C)CO + [H] (hydrogen atom), 93.2
- N-H: CC1CC2=C[N]C=C2C1(C=O)P(C)CO + [H] (hydrogen atom), 97.2
- O-H: CC1Cc2c[nH]cc2C1(C=O)P(C)C[O] + [H] (hydrogen atom), 97.4
- C-H: [CH2]P(CO)C1(C=O)c2c[nH]cc2CC1C + [H] (hydrogen atom), 98.7
- C-H: [CH2]C1Cc2c[nH]cc2C1(C=O)P(C)CO + [H] (hydrogen atom), 101.9
- C-H: CC1Cc2c[nH][c]c2C1(C=O)P(C)CO + [H] (hydrogen atom), 120.4
- C-H: CC1Cc2[c][nH]cc2C1(C=O)P(C)CO + [H] (hydrogen atom), 120.5